# Reaction thermochemistry, computed (isolated molecules, 298.15 K, machine-learned potential, ±0.03 eV)

reaction,type,heat of reaction (eV),Gibbs energy of reaction (eV)
C#CCC=CC(=O)OC + hydrogen bromide (Br) → C#CCCC(Br)C(=O)OC,addition of hydrogen bromide to the C=C bond,-0.581,-0.104
C#CCC=CC(=O)OC + chlorine (ClCl) → C#CCC=CC(=O)OCCl + hydrogen chloride (Cl),chlorination of a saturated carbon,-1.158,-1.141
C#CCC=CC(=O)OC + methane (C) → C#CCC=CC + methyl formate (COC=O),exchange of groups with methane,0.435,0.344
C#CCC=CC(=O)OC + hydrogen bromide (Br) → C#CCC(Br)CC(=O)OC,addition of hydrogen bromide to the C=C bond,-0.690,-0.215